Conformers, calculated (gas phase, atoms numbered as in the SMILES, hydrogens last, ±0.1 kcal/mol)

C=CCC[C@](N)(O)C#CC:

conformer	shape	relative energy (kcal/mol)
1	C1-C2-C3-C4 118°; C2-C3-C4-C5 177°; C3-C4-C5-N6 -180°; C4-C5-N6-H18 175°; C4-C5-O7-H20 -166°	0.00
2	C1-C2-C3-C4 -1°; C2-C3-C4-C5 179°; C3-C4-C5-N6 180°; C4-C5-N6-H18 -67°; C4-C5-O7-H20 -167°	0.22
3	C1-C2-C3-C4 1°; C2-C3-C4-C5 -179°; C3-C4-C5-N6 -60°; C4-C5-N6-H18 174°; C4-C5-O7-H20 -165°	0.23
4	C1-C2-C3-C4 -118°; C2-C3-C4-C5 -179°; C3-C4-C5-N6 178°; C4-C5-N6-H18 -41°; C4-C5-O7-H20 169°	0.27
5	C1-C2-C3-C4 118°; C2-C3-C4-C5 174°; C3-C4-C5-N6 60°; C4-C5-N6-H18 171°; C4-C5-O7-H20 -165°	0.69

O=C(O)COC(=O)[C@]1(O)CN[C@H](Cl)OC1:

conformer	shape	relative energy (kcal/mol)
1	O1-C2-O3-H16 0°; O1-C2-C4-O5 -3°; C2-C4-O5-C6 -73°; C4-O5-C6-O7 -6°; O5-C6-C8-O9 -17°; C6 on C8 equatorial; O9 on C8 axial; Cl13 on C12 axial	0.00
2	O1-C2-O3-H16 0°; O1-C2-C4-O5 -1°; C2-C4-O5-C6 -72°; C4-O5-C6-O7 -9°; O5-C6-C8-O9 -177°; hydrogen bond O9-H···O7 2.04 Å	2.19
3	O1-C2-O3-H16 0°; O1-C2-C4-O5 1°; C2-C4-O5-C6 72°; C4-O5-C6-O7 8°; O5-C6-C8-O9 -168°; hydrogen bond O9-H···O7 2.08 Å	2.31
4	O1-C2-O3-H16 -2°; O1-C2-C4-O5 169°; C2-C4-O5-C6 -70°; C4-O5-C6-O7 -3°; O5-C6-C8-O9 -173°; hydrogen bond O9-H···O7 2.05 Å	3.55

COc1ccc(CC(=O)NC(C)=O)cc1:

conformer	shape	relative energy (kcal/mol)
1	C1-O2-C3-C4 -178°; C5-C6-C7-C8 81°; C6-C7-C8-O9 -156°; C7-C8-N10-C11 177°; C8-N10-C11-C12 1°	0.00
2	C1-O2-C3-C4 179°; C5-C6-C7-C8 -91°; C6-C7-C8-O9 -169°; C7-C8-N10-C11 178°; C8-N10-C11-C12 -1°	0.06
3	C1-O2-C3-C4 -2°; C5-C6-C7-C8 -121°; C6-C7-C8-O9 -97°; C7-C8-N10-C11 9°; C8-N10-C11-C12 179°	1.08
4	C1-O2-C3-C4 -179°; C5-C6-C7-C8 -120°; C6-C7-C8-O9 -98°; C7-C8-N10-C11 10°; C8-N10-C11-C12 -178°	1.16
5	C1-O2-C3-C4 -179°; C5-C6-C7-C8 -118°; C6-C7-C8-O9 -97°; C7-C8-N10-C11 9°; C8-N10-C11-C12 -177°	1.18

C=CCCC(=O)/C=C/C(C)(C)C:

conformer	shape	relative energy (kcal/mol)
1	C1-C2-C3-C4 117°; C2-C3-C4-C5 178°; C3-C4-C5-O6 -2°; C4-C5-C7-C8 1°; C7-C8-C9-C10 121°	0.00
2	C1-C2-C3-C4 -116°; C2-C3-C4-C5 -69°; C3-C4-C5-O6 -8°; C4-C5-C7-C8 179°; C7-C8-C9-C10 -2°	0.08
3	C1-C2-C3-C4 -117°; C2-C3-C4-C5 -178°; C3-C4-C5-O6 3°; C4-C5-C7-C8 179°; C7-C8-C9-C10 0°	0.21
4	C1-C2-C3-C4 0°; C2-C3-C4-C5 180°; C3-C4-C5-O6 0°; C4-C5-C7-C8 180°; C7-C8-C9-C10 0°	0.34
5	C1-C2-C3-C4 119°; C2-C3-C4-C5 179°; C3-C4-C5-O6 -93°; C4-C5-C7-C8 1°; C7-C8-C9-C10 -123°	0.66

C=CCCC(=O)/C=C\C(C)(C)C:

conformer	shape	relative energy (kcal/mol)
1	C1-C2-C3-C4 117°; C2-C3-C4-C5 178°; C3-C4-C5-O6 -3°; C4-C5-C7-C8 -175°; C7-C8-C9-C10 -64°	0.00
2	C1-C2-C3-C4 -117°; C2-C3-C4-C5 -178°; C3-C4-C5-O6 -1°; C4-C5-C7-C8 -173°; C7-C8-C9-C10 -65°	0.01
3	C1-C2-C3-C4 120°; C2-C3-C4-C5 179°; C3-C4-C5-O6 3°; C4-C5-C7-C8 -169°; C7-C8-C9-C10 175°	0.08
4	C1-C2-C3-C4 1°; C2-C3-C4-C5 -71°; C3-C4-C5-O6 -27°; C4-C5-C7-C8 -161°; C7-C8-C9-C10 51°	0.36
5	C1-C2-C3-C4 -117°; C2-C3-C4-C5 59°; C3-C4-C5-O6 -118°; C4-C5-C7-C8 -160°; C7-C8-C9-C10 -72°	0.51

C[C@H](CS)[N+](=O)[O-]:

conformer	shape	relative energy (kcal/mol)
1	C1-C2-C3-S4 179°; C2-C3-S4-H14 74°; C1-C2-N5-O6 86°	0.00
2	C1-C2-C3-S4 -63°; C2-C3-S4-H14 -74°; C1-C2-N5-O6 -179°	0.87
3	C1-C2-C3-S4 -179°; C2-C3-S4-H14 -68°; C1-C2-N5-O6 73°	0.94
4	C1-C2-C3-S4 69°; C2-C3-S4-H14 170°; C1-C2-N5-O6 -109°	2.49